**Computed heats of reaction (gas phase, 298.15 K, from a machine-learned potential, ±0.8 kcal/mol)**

{"reaction": "C1=CC(Oc2ccccc2)C=CN1 + O[N+](=O)[O-] (nitric acid) = O=[N+]([O-])c1cccc(OC2C=CNC=C2)c1 + O (water)", "delta_h_kcal_per_mol": -32.4, "gibbs_energy_of_reaction_kcal_per_mol": -30.4}
{"reaction": "C=C(c1ccc(C(F)(F)F)cc1)C1CC1 + [H][H] (hydrogen) = C=C(CCC)c1ccc(C(F)(F)F)cc1", "delta_h_kcal_per_mol": -36.6, "gibbs_energy_of_reaction_kcal_per_mol": -28.7}
{"reaction": "O=C1CC(S)CN1F + ClCl (chlorine) = O=C1CC(S)(Cl)CN1F + Cl (hydrogen chloride)", "delta_h_kcal_per_mol": -25.9, "gibbs_energy_of_reaction_kcal_per_mol": -25.1}